Effects of one substituent (computed, gas phase, 298.15 K, machine-learned potential, ±0.5 kcal/mol):

Bond dissociation enthalpy

substituent	molecule	product	bond dissociation enthalpy (kcal/mol)
formyl	O=Cc1cncnc1	O=Cc1[c]ncnc1 + [H]	106.7
nitro	O=[N+]([O-])c1cncnc1	O=[N+]([O-])c1[c]ncnc1 + [H]	109.1
hydroxymethyl	OCc1cncnc1	OCc1[c]ncnc1 + [H]	106.1
methoxycarbonyl	COC(=O)c1cncnc1	COC(=O)c1[c]ncnc1 + [H]	107.7
bromo	Brc1cncnc1	Brc1[c]ncnc1 + [H]	107.9

Imine formation with methylamine with CN

substituent	molecule	product	reaction enthalpy (kcal/mol)
trifluoromethyl	O=C(C1CO1)C(F)(F)F	CN=C(C1CO1)C(F)(F)F + O	-4.4
H	O=CC1CO1	CN=CC1CO1 + O	-6.2
silyl	O=C([SiH3])C1CO1	CN=C([SiH3])C1CO1 + O	-4.2
propargyl	C#CCC(=O)C1CO1	C#CCC(=NC)C1CO1 + O	-3.2
4-cyanophenyl	N#Cc1ccc(C(=O)C2CO2)cc1	CN=C(c1ccc(C#N)cc1)C1CO1 + O	-2.7

Proton affinity

substituent	molecule	product	proton affinity (kcal/mol)
ethyl	CCCC(N)Cc1ccccc1	CCCC([NH3+])Cc1ccccc1	227.2
amino	NCC(N)Cc1ccccc1	NCC([NH3+])Cc1ccccc1	233.0
acetyl	CC(=O)CC(N)Cc1ccccc1	CC(=O)CC([NH3+])Cc1ccccc1	231.3
tert-butyl	CC(C)(C)CC(N)Cc1ccccc1	CC(C)(C)CC([NH3+])Cc1ccccc1	229.7
acetamido	CC(=O)NCC(N)Cc1ccccc1	CC(=O)NCC([NH3+])Cc1ccccc1	237.3